**Computed conformers of CN(C)NC(=O)NC#N (isolated molecules, atoms numbered as in the SMILES, hydrogens last, machine-learned potential, ±0.4 kJ/mol)**

conformer  shape                                                  ΔE (kJ/mol)
1          C1-N2-N4-C5 139°; N2-N4-C5-O6 165°; N4-C5-N7-C8 -178°  0.0
2          C1-N2-N4-C5 63°; N2-N4-C5-O6 0°; N4-C5-N7-C8 0°        7.3
3          C1-N2-N4-C5 99°; N2-N4-C5-O6 -154°; N4-C5-N7-C8 27°    8.7
4          C1-N2-N4-C5 143°; N2-N4-C5-O6 -8°; N4-C5-N7-C8 -2°     14.0
5          C1-N2-N4-C5 -63°; N2-N4-C5-O6 -1°; N4-C5-N7-C8 179°    23.7